Geometry and vibrations (calculated, isolated molecules, Å, at the energy minimum)

CN(C)[C@@H]1CC[C@@H]2N[C@H]3SCC[C@@H]3[C@H]21, C11H20N2S

Frequencies (harmonic, cm-1): 56, 78, 107, 114, 138, 173, 238, 246, 266, 287, 303, 338, 354, 393, 441, 464, 485, 511, 531, 593, 623, 628, 691, 742, 787, 838, 888, 900, 927, 928, 949, 970, 993, 1013, 1046, 1059, 1069, 1072, 1100, 1104, 1116, 1122, 1145, 1150, 1177, 1186, 1199, 1212, 1220, 1235, 1249, 1265, 1283, 1293, 1300, 1311, 1316, 1321, 1327, 1346, 1358, 1363, 1400, 1413, 1440, 1445, 1445, 1471, 1490, 1492, 1496, 1501, 1507, 1508, 1517, 1519, 2888, 2926, 2935, 2960, 2999, 3010, 3025, 3048, 3058, 3066, 3073, 3085, 3088, 3105, 3106, 3122, 3132, 3135, 3143, 3533
Zero-point energy: 802 kJ/mol
Entropy at 298.15 K (vibrations below 60 cm^-1 counted as 60): 475.8 J/(mol K)
Rotational constants (GHz): 1.099, 0.418, 0.315

34
C11H20N2S
H -0.892 3.137 2.826
C -0.455 -1.209 -0.666
H -2.836 -3.031 -2.133
H -1.784 0.317 2.099
H -2.501 1.900 1.739
H -2.097 0.804 0.419
H 0.673 0.073 1.718
H -0.069 1.663 3.377
H -0.008 0.843 -1.138
C 2.520 0.881 -0.649
H -0.062 -1.968 0.021
C 0.549 0.822 0.912
C -0.131 2.404 2.564
H 0.826 2.915 2.494
H 2.591 1.413 1.479
S -0.434 -3.145 -2.481
H -2.507 -1.468 0.062
C 1.919 1.524 0.630
H 2.108 -2.043 -1.902
H 1.742 2.588 0.485
C -1.931 -1.481 -0.862
H 2.337 1.498 -1.529
H 3.593 0.715 -0.567
H 2.023 -1.042 0.088
C -1.974 -2.893 -1.487
C 0.290 0.091 -0.397
N 1.580 -1.184 -1.977
H -0.311 -0.791 -2.761
C -1.777 1.164 1.393
N -0.472 1.788 1.291
H -2.366 -0.751 -1.547
H -1.994 -3.656 -0.712
C 0.143 -1.485 -2.049
C 1.706 -0.392 -0.740

CC[C@@H](S)C=O, C4H8OS

Frequencies (harmonic, cm-1): 107, 114, 197, 222, 276, 289, 313, 380, 624, 720, 800, 883, 893, 956, 1018, 1083, 1115, 1172, 1235, 1285, 1344, 1382, 1416, 1417, 1488, 1507, 1518, 1772, 2693, 2955, 3041, 3050, 3059, 3100, 3118, 3134
Zero-point energy: 297 kJ/mol
Entropy at 298.15 K (vibrations below 60 cm^-1 counted as 60): 357.0 J/(mol K)
Rotational constants (GHz): 3.747, 2.138, 1.512

14
C4H8OS
H 1.993 -0.414 1.820
H -2.138 -0.084 -0.826
S 0.969 0.302 2.303
C -1.235 -0.621 -1.118
C -0.318 -0.831 0.081
H -0.752 1.106 0.951
C 1.049 1.298 -0.158
H 0.575 -1.378 -0.223
O 1.632 0.854 -1.116
H 1.207 2.337 0.177
C 0.113 0.484 0.704
H -0.734 -0.052 -1.899
H -1.539 -1.576 -1.541
H -0.821 -1.424 0.844

CC(C)(C)[C@H]1CC[C@@H]([C@@H]2CO2)CC1, C12H22O

Frequencies (harmonic, cm-1): 46, 64, 92, 126, 159, 203, 208, 238, 249, 268, 281, 318, 322, 342, 379, 413, 437, 451, 486, 502, 526, 575, 739, 789, 821, 853, 876, 908, 924, 934, 946, 950, 954, 958, 986, 990, 1042, 1045, 1066, 1095, 1124, 1125, 1138, 1146, 1161, 1162, 1182, 1227, 1248, 1260, 1272, 1275, 1291, 1292, 1313, 1327, 1343, 1351, 1375, 1381, 1390, 1400, 1401, 1404, 1430, 1462, 1484, 1490, 1491, 1493, 1498, 1499, 1512, 1516, 1521, 1525, 1535, 2982, 3018, 3022, 3024, 3026, 3030, 3031, 3038, 3041, 3069, 3077, 3090, 3094, 3094, 3099, 3102, 3106, 3109, 3110, 3113, 3114, 3203
Zero-point energy: 845 kJ/mol
Entropy at 298.15 K (vibrations below 60 cm^-1 counted as 60): 481.3 J/(mol K)
Rotational constants (GHz): 1.902, 0.370, 0.351

35
C12H22O
C -3.004 0.118 -0.992
H -2.619 -2.392 -1.998
O 3.823 1.654 1.706
H -0.378 -1.541 1.043
C 2.990 2.216 2.726
H -0.513 -0.671 -3.232
C -1.389 -0.153 -2.842
C -0.658 -0.487 0.980
H -0.637 1.063 -0.477
H -3.806 -0.210 -1.655
H 2.406 3.073 2.413
H 2.944 0.027 2.729
H -1.214 0.921 -2.927
H 1.453 1.674 0.631
C -0.548 -0.032 -0.475
H 3.450 2.284 3.703
H 1.972 -1.315 0.631
H -0.242 1.261 2.189
H -0.925 -2.584 -1.560
C 1.577 0.722 1.155
C 1.920 -0.347 0.124
H 0.499 -0.212 2.782
C -1.684 -0.543 -1.393
H 1.144 0.315 -1.777
H 0.855 -1.377 -1.441
H -1.681 -0.416 1.349
C 0.862 -0.384 -0.989
H -3.296 -0.136 0.027
C 2.685 0.909 2.148
H 2.907 -0.158 -0.299
C -1.846 -2.060 -1.303
C 0.268 0.349 1.872
H -2.237 -0.407 -3.479
H -2.146 -2.370 -0.302
H -2.931 1.204 -1.065

O=C(NF)NCCO, C3H7FN2O2

Frequencies (harmonic, cm-1): 27, 64, 132, 175, 226, 243, 290, 371, 498, 510, 536, 630, 704, 824, 870, 922, 1005, 1037, 1109, 1112, 1162, 1236, 1267, 1307, 1350, 1405, 1411, 1456, 1476, 1524, 1582, 1782, 3021, 3066, 3085, 3143, 3536, 3657, 3866
Zero-point energy: 309 kJ/mol
Entropy at 298.15 K (vibrations below 60 cm^-1 counted as 60): 389.2 J/(mol K)
Rotational constants (GHz): 3.216, 1.249, 1.003

15
C3H7FN2O2
O 0.598 -2.140 -0.330
C -0.125 0.450 -1.137
H -0.116 -0.349 -1.873
O -1.476 1.717 0.320
H -2.307 1.763 0.794
N 2.004 -1.376 1.262
H 0.188 1.377 -1.615
H -1.818 -0.300 -0.067
F 2.097 -0.245 2.108
H -2.217 0.807 -1.399
N 0.839 0.121 -0.109
H 1.660 -2.113 1.867
C -1.519 0.617 -0.579
C 1.056 -1.162 0.223
H 1.137 0.834 0.533

CN(COC(=O)[C@@H]1CC[C@H]2CSCC[C@H]21)c1nc[nH]c1B(O)O, C14H22BN3O4S

Frequencies (harmonic, cm-1): 12, 17, 26, 38, 43, 84, 92, 99, 116, 122, 142, 162, 182, 188, 209, 235, 248, 270, 292, 319, 329, 352, 360, 373, 429, 440, 454, 496, 528, 541, 556, 585, 586, 607, 633, 656, 658, 674, 700, 735, 750, 766, 777, 797, 802, 842, 847, 867, 885, 913, 944, 955, 973, 978, 982, 1005, 1017, 1020, 1033, 1063, 1067, 1073, 1080, 1117, 1118, 1126, 1147, 1155, 1162, 1168, 1200, 1209, 1223, 1235, 1238, 1242, 1259, 1282, 1291, 1309, 1315, 1316, 1331, 1334, 1338, 1354, 1358, 1375, 1376, 1386, 1405, 1424, 1430, 1440, 1458, 1478, 1482, 1487, 1495, 1497, 1498, 1502, 1515, 1516, 1533, 1615, 1785, 3026, 3032, 3036, 3039, 3046, 3048, 3050, 3058, 3065, 3078, 3096, 3098, 3102, 3109, 3111, 3114, 3148, 3164, 3260, 3648, 3664, 3858
Zero-point energy: 983 kJ/mol
Entropy at 298.15 K (vibrations below 60 cm^-1 counted as 60): 648.9 J/(mol K)
Rotational constants (GHz): 0.451, 0.113, 0.109

45
C14H22BN3O4S
H 2.417 2.583 3.138
H -0.489 -1.870 -3.751
N -0.588 4.104 1.252
N 0.261 2.642 -0.178
H -2.823 -3.072 -3.502
C -1.213 -3.269 0.011
C 0.280 -0.585 -2.202
H -0.706 -4.077 -0.522
O 2.468 -1.596 0.157
H 0.884 -2.554 -1.551
H 0.909 0.528 2.609
H -1.435 -3.832 -2.734
C -0.646 3.581 0.007
C 0.428 -1.661 -1.118
C -1.826 -1.826 -2.045
C -0.874 -1.131 -3.044
H 1.195 -0.440 -2.776
H 3.363 2.582 -0.009
C -2.292 -3.179 -2.556
C -2.687 -3.609 0.165
C 2.947 1.593 0.163
H -3.215 -2.778 0.633
B 0.958 3.803 3.348
C 0.928 2.576 1.016
C -1.024 -1.946 -0.720
O 2.063 3.171 3.823
C 0.437 3.480 1.931
S -3.467 -3.988 -1.438
H 2.411 -0.228 1.979
H -2.824 -4.491 0.787
H 3.744 0.904 0.435
H 2.476 1.249 -0.759
H -2.712 -1.213 -1.874
O 0.302 4.734 4.098
H -1.346 -1.141 -0.057
H 0.016 0.365 -1.733
H -1.374 -0.358 -3.624
N 1.993 1.673 1.274
O 0.729 -0.301 0.782
H -1.360 3.909 -0.728
H -1.166 4.836 1.624
H 0.724 4.869 4.949
C 1.549 0.389 1.743
C 1.334 -1.219 -0.003
H -0.753 -3.205 1.000